# Heats of reaction, calculated (gas phase, 298.15 K, machine-learned potential, ±3 kJ/mol)

| reaction | type | reaction enthalpy (kJ/mol) | Gibbs energy of reaction (kJ/mol) |
| --- | --- | --- | --- |
| CC(=O)CC(=S)OCC(F)F + NO ⇌ CC(CC(=S)OCC(F)F)=NO + O | oxime formation | -43 | -36 |
| CC(=O)CC(=S)OCC(F)F + CN ⇌ CN=C(C)CC(=S)OCC(F)F + O | imine formation with methylamine | -5 | 1 |
| CC(=O)CC(=S)OCC(F)F + ClCl ⇌ CC(=O)CC(=S)OC(Cl)C(F)F + Cl | chlorination of a saturated carbon | -110 | -106 |
| CC(=O)CC(=S)OCC(F)F + [H][H] ⇌ CC(O)CC(=S)OCC(F)F | hydrogenation of the C=O bond | -62 | -22 |
| C[Si](C)(C)C1C=CCCC1 + ClCl ⇌ C[Si](C)(C)C1C=CC(Cl)CC1 + Cl | chlorination of a saturated carbon | -134 | -130 |
| C[Si](C)(C)C1C=CCCC1 + Br ⇌ C[Si](C)(C)C1CCCCC1Br | addition of hydrogen bromide to the C=C bond | -74 | -24 |
| C[Si](C)(C)C1C=CCCC1 + Cl ⇌ C[Si](C)(C)C1CCCCC1Cl | addition of hydrogen chloride to the C=C bond | -66 | -17 |
| C[Si](C)(C)C1C=CCCC1 + O ⇌ C[Si](C)(C)C1CCCCC1O | addition of water to the C=C bond | -43 | 8 |